Relaxed molecules: computed positions (Å); atoms in the order of the SMILES, hydrogens last

## N=C(CCCO)C(F)(F)F

atom  x (Å)   y (Å)   z (Å)
N1    -0.943  0.064   1.396
C2    -0.696  -0.716  0.429
C3    0.454   -0.528  -0.517
C4    1.462   0.531   -0.081
C5    1.115   1.939   -0.538
O6    -0.197  2.339   -0.196
C7    -1.556  -1.942  0.150
F8    -2.026  -1.920  -1.099
F9    -0.843  -3.063  0.293
F10   -2.599  -2.022  0.975
H11   -1.764  -0.236  1.918
H12   0.943   -1.499  -0.629
H13   0.040   -0.285  -1.499
H14   2.440   0.281   -0.495
H15   1.562   0.510   1.005
H16   1.852   2.636   -0.127
H17   1.180   1.998   -1.627
H18   -0.425  1.914   0.638

## C/N=C(/COc1ccccc1)S(C)(=O)=O

atom  x (Å)   y (Å)   z (Å)
C1    2.905   1.021   -1.372
N2    1.846   1.461   -0.473
C3    1.487   0.845   0.568
C4    0.378   1.397   1.435
O5    -0.674  0.461   1.601
C6    -1.522  0.250   0.547
C7    -2.518  -0.699  0.780
C8    -3.434  -0.997  -0.215
C9    -3.367  -0.354  -1.450
C10   -2.373  0.586   -1.672
C11   -1.440  0.897   -0.682
S12   2.232   -0.689  1.226
C13   1.229   -1.964  0.534
O14   3.554   -0.816  0.687
O15   2.033   -0.660  2.644
H16   2.769   1.542   -2.314
H17   3.869   1.297   -0.951
H18   2.913   -0.054  -1.536
H19   0.028   2.329   0.995
H20   0.754   1.577   2.438
H21   -2.560  -1.179  1.748
H22   -4.205  -1.730  -0.026
H23   -4.083  -0.586  -2.225
H24   -2.309  1.091   -2.625
H25   -0.667  1.621   -0.886
H26   1.655   -2.901  0.890
H27   1.289   -1.908  -0.550
H28   0.209   -1.840  0.884

## C=C(C)/C=N/OC(=O)CCCO

atom  x (Å)   y (Å)   z (Å)
C1    -2.893  2.201   -1.667
C2    -1.758  1.691   -1.169
C3    -0.396  2.187   -1.545
C4    -1.871  0.597   -0.214
N5    -0.822  0.084   0.312
O6    -1.205  -0.964  1.172
C7    -0.200  -1.501  1.948
O8    -0.490  -2.472  2.585
C9    1.165   -0.862  1.961
C10   2.159   -1.677  1.127
C11   1.822   -1.711  -0.354
O12   1.804   -0.419  -0.931
H13   -3.857  1.810   -1.375
H14   -2.875  3.018   -2.375
H15   0.170   1.413   -2.066
H16   -0.475  3.053   -2.197
H17   0.175   2.464   -0.660
H18   -2.854  0.219   0.053
H19   1.476   -0.879  3.003
H20   1.131   0.168   1.623
H21   2.194   -2.697  1.513
H22   3.149   -1.237  1.252
H23   0.861   -2.215  -0.511
H24   2.578   -2.282  -0.888
H25   1.009   0.011   -0.597

## CC#CCN(C=O)Cc1ccc(OC)cc1

atom  x (Å)   y (Å)   z (Å)
C1    -5.162  0.012   0.351
C2    -3.875  -0.618  0.078
C3    -2.818  -1.153  -0.146
C4    -1.520  -1.787  -0.405
N5    -0.744  -1.977  0.804
C6    -0.351  -3.212  1.197
O7    0.377   -3.450  2.142
C8    -0.287  -0.794  1.517
C9    0.769   -0.047  0.749
C10   2.047   -0.598  0.598
C11   3.023   0.064   -0.120
C12   2.741   1.300   -0.711
O13   3.768   1.872   -1.393
C14   3.525   3.141   -1.968
C15   1.476   1.861   -0.576
C16   0.501   1.176   0.155
H17   -5.968  -0.535  -0.134
H18   -5.359  0.026   1.422
H19   -5.178  1.038   -0.012
H20   -0.951  -1.175  -1.107
H21   -1.669  -2.762  -0.868
H22   -0.772  -4.007  0.563
H23   0.101   -1.146  2.471
H24   -1.149  -0.152  1.701
H25   2.269   -1.553  1.059
H26   4.014   -0.349  -0.236
H27   2.734   3.090   -2.718
H28   4.454   3.437   -2.442
H29   3.255   3.874   -1.206
H30   1.234   2.811   -1.024
H31   -0.484  1.614   0.257

## C=CC/C=C/C=N/CN

atom  x (Å)   y (Å)   z (Å)
C1    -2.232  3.101   0.816
C2    -0.932  2.865   0.655
C3    -0.072  2.181   1.670
C4    0.518   0.880   1.207
C5    0.201   0.238   0.077
C6    0.827   -1.025  -0.285
N7    0.545   -1.628  -1.371
C8    1.233   -2.891  -1.615
N9    0.331   -3.988  -1.876
H10   -2.750  2.797   1.716
H11   -2.811  3.603   0.054
H12   -0.444  3.174   -0.262
H13   -0.647  2.007   2.584
H14   0.752   2.842   1.956
H15   1.260   0.435   1.864
H16   -0.535  0.632   -0.612
H17   1.557   -1.433  0.426
H18   1.876   -3.163  -0.770
H19   1.865   -2.753  -2.492
H20   -0.281  -4.123  -1.081
H21   -0.265  -3.754  -2.660

## SC[SiH2]Cc1ccccc1

atom  x (Å)   y (Å)   z (Å)
S1    -0.151  2.555   2.235
C2    1.207   1.693   1.387
Si3   1.251   -0.125  1.832
C4    -0.331  -0.965  1.271
C5    -0.530  -0.769  -0.205
C6    -1.299  0.292   -0.687
C7    -1.438  0.508   -2.054
C8    -0.808  -0.334  -2.964
C9    -0.040  -1.395  -2.495
C10   0.100   -1.606  -1.129
H11   0.109   2.105   3.468
H12   2.153   2.193   1.586
H13   0.993   1.800   0.322
H14   1.411   -0.235  3.300
H15   2.407   -0.769  1.170
H16   -1.166  -0.546  1.832
H17   -0.268  -2.027  1.516
H18   -1.792  0.950   0.017
H19   -2.041  1.332   -2.408
H20   -0.918  -0.169  -4.026
H21   0.450   -2.058  -3.194
H22   0.701   -2.433  -0.771